# Calculated reaction thermochemistry (gas phase, 298.15 K, machine-learned potential, ±0.8 kcal/mol)

reaction,ΔH (kcal/mol),ΔG (kcal/mol)
COC(=O)c1cc(SC)oc1Br + ClCl -> CSc1cc(C(=O)OCCl)c(Br)o1 + Cl,-26.9,-25.6